Conformers of C=C(C)[C@@H]1NC(=O)[C@H]1N (computed, gas phase, atoms numbered as in the SMILES, hydrogens last, machine-learned potential, ±0.4 kJ/mol)

{"conformer": "1", "shape": "C1-C2-C4-N5 2°; C6-C8-N9-H18 36°", "energy_above_the_lowest_kj_per_mol": 0.00}
{"conformer": "2", "shape": "C1-C2-C4-N5 -141°; C6-C8-N9-H18 -81°", "energy_above_the_lowest_kj_per_mol": 2.96}
{"conformer": "3", "shape": "C1-C2-C4-N5 4°; C6-C8-N9-H18 -33°", "energy_above_the_lowest_kj_per_mol": 3.30}
{"conformer": "4", "shape": "C1-C2-C4-N5 4°; C6-C8-N9-H18 51°", "energy_above_the_lowest_kj_per_mol": 7.63}